**Computed proton affinities of CC#Cc1cc(S)no1 (gas phase, 298.15 K, from a machine-learned potential, ±2 kJ/mol)**

| ion formed | atom | proton affinity (kJ/mol) |
| --- | --- | --- |
| CC#Cc1cc(S)[nH+]o1 | N | 876 |
| CC#Cc1cc([SH2+])no1 | S | 747 |